## Deprotonation enthalpies (computed, gas phase, 298.15 K, from a machine-learned potential, ±0.02 eV)

### CP(C)CC(N)O

ion formed	atom	deprotonation enthalpy (eV)
CP(C)CC(N)[O-]	O	15.817
CP(C)CC([NH-])O	N	16.399

### CP(C)CC(O)[Si](C)(C)C

ion formed	atom	deprotonation enthalpy (eV)
CP(C)CC([O-])[Si](C)(C)C	O	15.866